Conformers (calculated, gas phase, atoms numbered as in the SMILES, hydrogens last, machine-learned potential, ±0.4 kJ/mol):

**NC1(/C=N/O)CC1**

conformer,shape,energy above the lowest (kJ/mol)
1,H8-N1-C2-C3 58°; N1-C2-C3-N4 0°; C3-N4-O5-H11 180°,0.00
2,H8-N1-C2-C3 -157°; N1-C2-C3-N4 -144°; C3-N4-O5-H11 -178°,13.20

**NC1(/C=N\O)CC1**

conformer,shape,energy above the lowest (kJ/mol)
1,H8-N1-C2-C3 55°; N1-C2-C3-N4 -57°; C3-N4-O5-H11 -179°; hydrogen bond N1-H···O5 2.25 Å,0.00
2,H8-N1-C2-C3 60°; N1-C2-C3-N4 180°; C3-N4-O5-H11 -180°,3.90
3,H8-N1-C2-C3 -153°; N1-C2-C3-N4 180°; C3-N4-O5-H11 -179°,10.28
4,H8-N1-C2-C3 -170°; N1-C2-C3-N4 -61°; C3-N4-O5-H11 -179°; hydrogen bond N1-H···O5 2.28 Å,11.02
5,H8-N1-C2-C3 -78°; N1-C2-C3-N4 -32°; C3-N4-O5-H11 11°; hydrogen bond O5-H···N1 1.83 Å,12.00

**N[C@]1(/C=N/O)CCCC[C@H]1[N+](=O)[O-]**

conformer,shape,energy above the lowest (kJ/mol)
1,H14-N1-C2-C3 53°; N1-C2-C3-N4 -10°; C3-N4-O5-H17 -178°; C9-C10-N11-O12 47°; N1 on C2 equatorial; C3 on C2 axial; N11 on C10 equatorial,0.00
2,H14-N1-C2-C3 -40°; N1-C2-C3-N4 8°; C3-N4-O5-H17 179°; C9-C10-N11-O12 -90°; N1 on C2 axial; C3 on C2 equatorial; N11 on C10 axial,0.22
3,H14-N1-C2-C3 -76°; N1-C2-C3-N4 125°; C3-N4-O5-H17 176°; C9-C10-N11-O12 172°; N1 on C2 equatorial; C3 on C2 axial; N11 on C10 equatorial; hydrogen bond N1-H···O12 2.11 Å,1.58
4,H14-N1-C2-C3 -63°; N1-C2-C3-N4 -122°; C3-N4-O5-H17 -180°; C9-C10-N11-O12 36°; N1 on C2 equatorial; C3 on C2 axial; N11 on C10 equatorial,3.58
5,H14-N1-C2-C3 152°; N1-C2-C3-N4 -24°; C3-N4-O5-H17 -176°; C9-C10-N11-O12 -112°; N1 on C2 equatorial; C3 on C2 axial; N11 on C10 equatorial,4.05

**N[C@]1(/C=N\O)CCCC[C@H]1[N+](=O)[O-]**

conformer,shape,energy above the lowest (kJ/mol)
1,H14-N1-C2-C3 -47°; N1-C2-C3-N4 55°; C3-N4-O5-H17 178°; C9-C10-N11-O12 104°; N1 on C2 axial; C3 on C2 equatorial; N11 on C10 axial; hydrogen bond N1-H···O5 2.17 Å,0.00
2,H14-N1-C2-C3 178°; N1-C2-C3-N4 -59°; C3-N4-O5-H17 178°; C9-C10-N11-O12 -122°; N1 on C2 equatorial; C3 on C2 axial; N11 on C10 equatorial; hydrogen bond N1-H···O5 2.14 Å,6.06
3,H14-N1-C2-C3 -50°; N1-C2-C3-N4 -54°; C3-N4-O5-H17 -179°; C9-C10-N11-O12 -98°; N1 on C2 axial; C3 on C2 equatorial; N11 on C10 axial; hydrogen bond N1-H···O5 2.23 Å,8.55
4,H14-N1-C2-C3 56°; N1-C2-C3-N4 42°; C3-N4-O5-H17 173°; C9-C10-N11-O12 -151°; N1 on C2 equatorial; C3 on C2 axial; N11 on C10 equatorial; hydrogen bond N1-H···O5 2.20 Å,9.30
5,H14-N1-C2-C3 178°; N1-C2-C3-N4 46°; C3-N4-O5-H17 174°; C9-C10-N11-O12 29°; N1 on C2 equatorial; C3 on C2 axial; N11 on C10 equatorial; hydrogen bond N1-H···O5 2.10 Å,9.64

**N[C@]1(/C=N/O)CNCC[C@]1(O)C(=O)OCC(F)(F)F**

conformer,shape,energy above the lowest (kJ/mol)
1,H20-N1-C2-C3 -52°; N1-C2-C3-N4 -116°; C3-N4-O5-H23 -180°; C9-C10-O11-H31 -116°; C9-C10-C12-O13 118°; N1 on C2 equatorial; C3 on C2 axial; O11 on C10 equatorial; C12 on C10 axial; hydrogen bond O11-H···O13 1.94 Å,0.00
2,H20-N1-C2-C3 -49°; N1-C2-C3-N4 -17°; C3-N4-O5-H23 -179°; C9-C10-O11-H31 -122°; C9-C10-C12-O13 120°; N1 on C2 equatorial; C3 on C2 axial; O11 on C10 equatorial; C12 on C10 axial; hydrogen bond O11-H···O13 1.97 Å,6.31
3,H20-N1-C2-C3 55°; N1-C2-C3-N4 -5°; C3-N4-O5-H23 -179°; C9-C10-O11-H31 -72°; C9-C10-C12-O13 -92°; N1 on C2 axial; C3 on C2 equatorial; O11 on C10 axial; C12 on C10 equatorial; hydrogen bond N1-H···O13 2.13 Å,6.41
4,H20-N1-C2-C3 25°; N1-C2-C3-N4 -12°; C3-N4-O5-H23 -175°; C9-C10-O11-H31 -161°; C9-C10-C12-O13 -8°; N1 on C2 axial; C3 on C2 equatorial; O11 on C10 axial; C12 on C10 equatorial,7.01
5,H20-N1-C2-C3 177°; N1-C2-C3-N4 -131°; C3-N4-O5-H23 -177°; C9-C10-O11-H31 -63°; C9-C10-C12-O13 -104°; N1 on C2 equatorial; C3 on C2 axial; O11 on C10 equatorial; C12 on C10 axial,14.24

**N[C@]1(/C=N/O)CNCC[C@@]1(O)C(=O)OCC(F)(F)F**

conformer,shape,energy above the lowest (kJ/mol)
1,H20-N1-C2-C3 76°; N1-C2-C3-N4 11°; C3-N4-O5-H23 176°; C9-C10-O11-H31 -163°; C9-C10-C12-O13 -152°; N1 on C2 equatorial; C3 on C2 axial; O11 on C10 axial; C12 on C10 equatorial; hydrogen bond O11-H···N1 2.08 Å,0.00
2,H20-N1-C2-C3 78°; N1-C2-C3-N4 13°; C3-N4-O5-H23 179°; C9-C10-O11-H31 -158°; C9-C10-C12-O13 16°; N1 on C2 equatorial; C3 on C2 axial; O11 on C10 axial; C12 on C10 equatorial; hydrogen bond O11-H···N1 2.04 Å,2.15
3,H20-N1-C2-C3 -38°; N1-C2-C3-N4 7°; C3-N4-O5-H23 179°; C9-C10-O11-H31 -156°; C9-C10-C12-O13 14°; N1 on C2 equatorial; C3 on C2 axial; O11 on C10 axial; C12 on C10 equatorial; hydrogen bond O11-H···N1 2.02 Å,2.80
4,H20-N1-C2-C3 -81°; N1-C2-C3-N4 139°; C3-N4-O5-H23 -177°; C9-C10-O11-H31 113°; C9-C10-C12-O13 -102°; N1 on C2 axial; C3 on C2 equatorial; O11 on C10 equatorial; C12 on C10 axial; hydrogen bond O11-H···O13 1.98 Å,5.59
5,H20-N1-C2-C3 78°; N1-C2-C3-N4 5°; C3-N4-O5-H23 177°; C9-C10-O11-H31 -163°; C9-C10-C12-O13 -150°; N1 on C2 equatorial; C3 on C2 axial; O11 on C10 axial; C12 on C10 equatorial; hydrogen bond O11-H···N1 2.09 Å,5.73